Conformers (computed, gas phase, atoms numbered as in the SMILES, hydrogens last, machine-learned potential, ±0.4 kJ/mol):

CCC/C=C/C(=O)CF:

conformer: shape | relative energy (kJ/mol)
- 1: C1-C2-C3-C4 180°; C2-C3-C4-C5 118°; C4-C5-C6-O7 0°; C5-C6-C8-F9 0° | 0.0
- 2: C1-C2-C3-C4 180°; C2-C3-C4-C5 0°; C4-C5-C6-O7 0°; C5-C6-C8-F9 0° | 0.0
- 3: C1-C2-C3-C4 -64°; C2-C3-C4-C5 120°; C4-C5-C6-O7 0°; C5-C6-C8-F9 -2° | 0.2
- 4: C1-C2-C3-C4 64°; C2-C3-C4-C5 115°; C4-C5-C6-O7 -1°; C5-C6-C8-F9 -1° | 2.3
- 5: C1-C2-C3-C4 72°; C2-C3-C4-C5 10°; C4-C5-C6-O7 1°; C5-C6-C8-F9 1° | 3.3

O=C(Nc1ccccc1)N1CCCCCCC1:

- 1: O1-C2-N3-C4 -5°; C2-N3-C4-C5 0°; O1-C2-N10-C11 166° | 0.0
- 2: O1-C2-N3-C4 -1°; C2-N3-C4-C5 168°; O1-C2-N10-C11 -11° | 2.0
- 3: O1-C2-N3-C4 5°; C2-N3-C4-C5 -9°; O1-C2-N10-C11 179° | 2.5
- 4: O1-C2-N3-C4 4°; C2-N3-C4-C5 162°; O1-C2-N10-C11 -4° | 7.5

CCOc1cccc(/C(=N/O)NC(C)=O)c1:

- 1: C1-C2-O3-C4 179°; C2-O3-C4-C5 -180°; C7-C8-C9-N10 -138°; C9-N10-O11-H25 -176°; C8-C9-N12-C13 49° | 0.0
- 2: C1-C2-O3-C4 178°; C2-O3-C4-C5 -178°; C7-C8-C9-N10 43°; C9-N10-O11-H25 -177°; C8-C9-N12-C13 48° | 0.5
- 3: C1-C2-O3-C4 -179°; C2-O3-C4-C5 0°; C7-C8-C9-N10 41°; C9-N10-O11-H25 -176°; C8-C9-N12-C13 48° | 1.6
- 4: C1-C2-O3-C4 179°; C2-O3-C4-C5 1°; C7-C8-C9-N10 37°; C9-N10-O11-H25 -176°; C8-C9-N12-C13 43° | 1.7
- 5: C1-C2-O3-C4 -178°; C2-O3-C4-C5 -1°; C7-C8-C9-N10 -138°; C9-N10-O11-H25 -176°; C8-C9-N12-C13 42° | 2.1

OCC[C@@H]1O[C@H]1C1CC1:

- 1: H10-O1-C2-C3 -43°; O1-C2-C3-C4 71°; C2-C3-C4-O5 -63°; O5-C6-C7-C8 24°; hydrogen bond O1-H···O5 2.06 Å | 0.0
- 2: H10-O1-C2-C3 52°; O1-C2-C3-C4 -68°; C2-C3-C4-O5 35°; O5-C6-C7-C8 -97°; hydrogen bond O1-H···O5 2.00 Å | 1.5
- 3: H10-O1-C2-C3 -42°; O1-C2-C3-C4 70°; C2-C3-C4-O5 -64°; O5-C6-C7-C8 -98°; hydrogen bond O1-H···O5 2.05 Å | 2.3
- 4: H10-O1-C2-C3 173°; O1-C2-C3-C4 -65°; C2-C3-C4-O5 -74°; O5-C6-C7-C8 24° | 4.6
- 5: H10-O1-C2-C3 -45°; O1-C2-C3-C4 71°; C2-C3-C4-O5 -59°; O5-C6-C7-C8 135°; hydrogen bond O1-H···O5 2.03 Å | 5.6

Cc1cc2c(/C=N/[C@@H]3CC[C@H]3/C=N/c3cc[nH]c3)nccc2cn1:

- 1: C4-C5-C6-N7 0°; C6-N7-C8-C9 -143°; C10-C11-C12-N13 105°; C12-N13-C14-C15 -5° | 0.0
- 2: C4-C5-C6-N7 1°; C6-N7-C8-C9 -140°; C10-C11-C12-N13 102°; C12-N13-C14-C15 -148° | 5.4
- 3: C4-C5-C6-N7 7°; C6-N7-C8-C9 -132°; C10-C11-C12-N13 108°; C12-N13-C14-C15 145° | 5.5
- 4: C4-C5-C6-N7 -6°; C6-N7-C8-C9 -137°; C10-C11-C12-N13 3°; C12-N13-C14-C15 144° | 5.7
- 5: C4-C5-C6-N7 -1°; C6-N7-C8-C9 133°; C10-C11-C12-N13 110°; C12-N13-C14-C15 146° | 7.1

Cc1cc2c(/C=N\[C@@H]3CC[C@@H]3/C=N/c3cc[nH]c3)nccc2cn1:

- 1: C4-C5-C6-N7 -67°; C6-N7-C8-C9 -142°; C10-C11-C12-N13 146°; C12-N13-C14-C15 145° | 0.0
- 2: C4-C5-C6-N7 120°; C6-N7-C8-C9 -26°; C10-C11-C12-N13 -4°; C12-N13-C14-C15 146° | 7.4
- 3: C4-C5-C6-N7 69°; C6-N7-C8-C9 -175°; C10-C11-C12-N13 131°; C12-N13-C14-C15 -10° | 7.6
- 4: C4-C5-C6-N7 71°; C6-N7-C8-C9 -164°; C10-C11-C12-N13 132°; C12-N13-C14-C15 142° | 9.4